**Calculated reaction thermochemistry (isolated molecules, 298.15 K, ±0.7 kcal/mol)**

reaction	type	heat of reaction (kcal/mol)
CC(C)(C)c1cocc1C1CC1 + C -> CC + CC(C)c1cocc1C1CC1	exchange of groups with methane	4.1
CC(C)(C)c1cocc1C1CC1 + ClCl -> CC(C)(C)c1cocc1C1(Cl)CC1 + Cl	chlorination of a saturated carbon	-28.0
CC(C)(C)c1cocc1C=O + NO -> CC(C)(C)c1cocc1C=NO + O	oxime formation	-11.6
CC(C)(C)c1cocc1C=O + ClCl -> CC(C)(C)c1coc(Cl)c1C=O + Cl	chlorination of the aromatic ring	-26.4
CC(C)(C)c1cocc1CN + ClCl -> CC(C)(C)c1c(CN)coc1Cl + Cl	chlorination of the aromatic ring	-24.9
CC(C)(C)c1cocc1CN + O[N+](=O)[O-] -> CC(C)(C)c1coc([N+](=O)[O-])c1CN + O	nitration of the aromatic ring with nitric acid	-27.6
CC(C)(C)c1cocc1N + O[N+](=O)[O-] -> CC(C)(C)c1coc([N+](=O)[O-])c1N + O	nitration of the aromatic ring with nitric acid	-33.3
CC(C)(C)c1cocc1N + ClCl -> CC(C)(C)c1c(N)coc1Cl + Cl	chlorination of the aromatic ring	-24.3
CC(C)(C)c1cocc1S + ClCl -> CC(C)(CCl)c1cocc1S + Cl	chlorination of a saturated carbon	-28.7
CC(C)(C)c1cocc1S + ClCl -> CC(C)(C)c1c(S)coc1Cl + Cl	chlorination of the aromatic ring	-23.1
CC(C)(C)c1cocc1[N+](=O)[O-] + O[N+](=O)[O-] -> CC(C)(C)c1coc([N+](=O)[O-])c1[N+](=O)[O-] + O	nitration of the aromatic ring with nitric acid	-17.7
CC(C)(C)c1cocc1[N+](=O)[O-] + C -> CC + CC(C)c1cocc1[N+](=O)[O-]	exchange of groups with methane	2.8
CC(C)c1ccoc1 + ClCl -> CC(C)c1ccoc1Cl + Cl	chlorination of the aromatic ring	-27.4
CC(C)c1ccoc1 + O[N+](=O)[O-] -> CC(C)c1cocc1[N+](=O)[O-] + O	nitration of the aromatic ring with nitric acid	-27.8
CC(C)c1cocc1-c1ccccc1 + O[N+](=O)[O-] -> CC(C)c1c(-c2ccccc2)coc1[N+](=O)[O-] + O	nitration of the aromatic ring with nitric acid	-25.8
CC(C)c1cocc1-c1ccccc1 + C -> CC + CCc1cocc1-c1ccccc1	exchange of groups with methane	3.2
CC(C)c1cocc1Br + ClCl -> CC(C)c1coc(Cl)c1Br + Cl	chlorination of the aromatic ring	-26.4
CC(C)c1cocc1Br + Cl -> CC(C)c1cocc1Cl + Br	exchange of bromine for chlorine	1.5
CC(C)c1cocc1C(C)C + ClCl -> CC(C)c1coc(Cl)c1C(C)C + Cl	chlorination of the aromatic ring	-27.3
CC(C)c1cocc1C(C)C + ClCl -> CC(C)c1cocc1C(C)(C)Cl + Cl	chlorination of a saturated carbon	-31.3
CC(C)c1cocc1C(N)=O + ClCl -> CC(C)c1coc(Cl)c1C(N)=O + Cl	chlorination of the aromatic ring	-27.4
CC(C)c1cocc1C(N)=O + O -> CC(C)c1cocc1C(=O)O + N	hydrolysis of the C(=O)-N bond	-0.6
CC(C)c1cocc1C1CC1 + ClCl -> CC(CCl)c1cocc1C1CC1 + Cl	chlorination of a saturated carbon	-28.5
CC(C)c1cocc1C1CC1 + ClCl -> CC(C)c1cocc1C1CC1Cl + Cl	chlorination of a saturated carbon	-28.9